Computed positions (Å), relaxed molecules. Atoms in the order of the SMILES, hydrogens last

Positions:
Cl1 1.386 4.585 -2.426
C2 1.566 2.957 -3.174
C3 1.581 1.896 -2.136
C4 0.633 0.961 -2.045
C5 0.611 -0.110 -1.040
C6 0.026 -1.457 -1.396
C7 -0.718 -0.555 -0.465
C8 -0.821 -0.859 0.989
C9 -0.759 0.179 1.921
C10 -0.872 -0.071 3.282
C11 -1.048 -1.380 3.715
Cl12 -1.186 -1.704 5.411
C13 -1.113 -2.430 2.812
C14 -0.999 -2.160 1.451
H15 0.731 2.834 -3.858
H16 2.494 2.999 -3.736
H17 2.406 1.909 -1.434
H18 -0.193 0.977 -2.751
H19 1.444 -0.124 -0.349
H20 0.512 -2.326 -0.978
H21 -0.358 -1.583 -2.398
H22 -1.578 -0.048 -0.886
H23 -0.614 1.194 1.576
H24 -0.820 0.731 4.002
H25 -1.252 -3.440 3.168
H26 -1.055 -2.975 0.742

Bonds of each atom but hydrogen, with their lengths:
Cl1: C2 1.801
C2: Cl1 1.801, C3 1.484, H15 1.086, H16 1.086
C3: C2 1.484, C4 1.335, H17 1.083
C4: C3 1.335, C5 1.469, H18 1.087
C5: C4 1.469, C6 1.511, C7 1.515, H19 1.082
C6: C5 1.511, C7 1.495, H20 1.080, H21 1.080
C7: C5 1.515, C6 1.495, C8 1.489, H22 1.083
C8: C7 1.489, C9 1.396, C14 1.392
C9: C8 1.396, C10 1.388, H23 1.082
C10: C9 1.388, C11 1.390, H24 1.079
C11: C10 1.390, Cl12 1.732, C13 1.386
Cl12: C11 1.732
C13: C11 1.386, C14 1.392, H25 1.080
C14: C8 1.392, C13 1.392, H26 1.082

Double bond: C3=C4
Aromatic bonds: C8:C9, C8:C14, C9:C10, C10:C11, C11:C13, C13:C14

SMILES: ClC/C=C/[C@@H]1C[C@H]1c1ccc(Cl)cc1

Positions:
C1 2.388 -1.036 -3.103
C2 1.532 -1.467 -2.169
C3 0.943 -0.588 -1.175
C4 0.095 -1.020 -0.235
C5 -0.517 -0.131 0.793
O6 -0.112 1.171 0.639
C7 -0.432 2.039 1.650
C8 -1.152 1.784 2.738
N9 -2.047 -0.240 0.616
O10 -2.556 -1.216 1.147
O11 -2.612 0.600 -0.047
H12 2.680 0.004 -3.152
H13 2.811 -1.709 -3.833
H14 1.250 -2.513 -2.135
H15 1.213 0.459 -1.205
H16 -0.201 -2.060 -0.174
H17 -0.362 -0.501 1.806
H18 -0.010 3.010 1.441
H19 -1.305 2.585 3.442
H20 -1.609 0.831 2.956

Bonds of each atom but hydrogen, with their lengths:
C1: C2 1.338, H12 1.081, H13 1.079
C2: C1 1.338, C3 1.452, H14 1.084
C3: C2 1.452, C4 1.338, H15 1.082
C4: C3 1.338, C5 1.491, H16 1.083
C5: C4 1.491, O6 1.372, N9 1.544, H17 1.090
O6: C5 1.372, C7 1.370
C7: O6 1.370, C8 1.329, H18 1.079
C8: C7 1.329, H19 1.077, H20 1.079
N9: C5 1.544, O10 1.222, O11 1.210
O10: N9 1.222
O11: N9 1.210

Double bonds: C1=C2, C3=C4, C7=C8, N9=O10

SMILES: C=C/C=C/[C@@H](OC=C)[N+](=O)[O-]

Positions:
C1 -0.268 2.169 0.792
N2 -0.766 1.542 -0.411
C3 -1.852 0.719 -0.301
C4 -2.613 0.515 0.789
S5 -3.952 -0.624 0.631
C6 -5.302 0.558 0.739
O7 -3.948 -1.109 -0.774
C8 0.226 1.209 -1.420
C9 1.259 0.214 -0.939
C10 0.875 -1.080 -0.579
C11 1.812 -1.984 -0.103
C12 3.144 -1.600 0.018
C13 4.162 -2.596 0.490
F14 5.217 -2.003 1.057
F15 3.649 -3.446 1.385
F16 4.632 -3.339 -0.524
C17 3.541 -0.320 -0.341
C18 2.595 0.583 -0.813
H19 -1.069 2.733 1.266
H20 0.120 1.437 1.509
H21 0.533 2.857 0.529
H22 -2.136 0.195 -1.208
H23 -2.425 0.914 1.775
H24 -5.202 1.256 -0.089
H25 -6.231 -0.004 0.662
H26 -5.252 1.074 1.697
H27 0.726 2.128 -1.731
H28 -0.306 0.811 -2.284
H29 -0.161 -1.380 -0.668
H30 1.510 -2.982 0.178
H31 4.577 -0.026 -0.243
H32 2.900 1.584 -1.088

Bonds of each atom but hydrogen, with their lengths:
C1: N2 1.445, H19 1.088, H20 1.096, H21 1.088
N2: C1 1.445, C3 1.367, C8 1.454
C3: N2 1.367, C4 1.345, H22 1.085
C4: C3 1.345, S5 1.765, H23 1.080
S5: C4 1.765, C6 1.798, O7 1.486
C6: S5 1.798, H24 1.088, H25 1.088, H26 1.089
O7: S5 1.486
C8: N2 1.454, C9 1.513, H27 1.091, H28 1.090
C9: C8 1.513, C10 1.397, C18 1.392
C10: C9 1.397, C11 1.386, H29 1.082
C11: C10 1.386, C12 1.392, H30 1.080
C12: C11 1.392, C13 1.500, C17 1.387
C13: C12 1.500, F14 1.336, F15 1.337, F16 1.342
F14: C13 1.336
F15: C13 1.337
F16: C13 1.342
C17: C12 1.387, C18 1.390, H31 1.081
C18: C9 1.392, C17 1.390, H32 1.082

Double bonds: C3=C4, S5=O7
Aromatic bonds: C9:C10, C9:C18, C10:C11, C11:C12, C12:C17, C17:C18

SMILES: CN(/C=C/[S@@](C)=O)Cc1ccc(C(F)(F)F)cc1

Positions:
N1 -2.971 1.632 -0.829
C2 -1.952 0.639 -0.861
O3 -0.757 1.107 -1.499
Si4 0.618 0.222 -1.557
C5 1.188 -0.276 0.130
C6 1.251 -1.559 0.630
C7 1.704 -1.625 1.973
C8 1.979 -0.387 2.485
S9 1.688 0.842 1.336
H10 -3.208 1.928 -1.765
H11 -2.659 2.444 -0.317
H12 -1.716 0.341 0.162
H13 -2.323 -0.230 -1.408
H14 1.599 1.078 -2.238
H15 0.418 -1.049 -2.288
H16 0.981 -2.425 0.044
H17 1.822 -2.541 2.532
H18 2.336 -0.141 3.470

Bonds of each atom but hydrogen, with their lengths:
N1: C2 1.423, H10 1.010, H11 1.009
C2: N1 1.423, O3 1.433, H12 1.091, H13 1.092
O3: C2 1.433, Si4 1.636
Si4: O3 1.636, C5 1.849, H14 1.469, H15 1.480
C5: Si4 1.849, C6 1.378, S9 1.719
C6: C5 1.378, C7 1.419, H16 1.080
C7: C6 1.419, C8 1.368, H17 1.080
C8: C7 1.368, S9 1.707, H18 1.076
S9: C5 1.719, C8 1.707

Aromatic bonds: C5:C6, C5:S9, C6:C7, C7:C8, C8:S9

SMILES: NCO[SiH2]c1cccs1